## Calculated torsional energies (isolated molecules, the rest relaxed at each angle, atoms numbered as in the SMILES, hydrogens last, machine-learned potential, ±0.004 eV)

### FC(F)(F)c1ccc([C@@H]2CN2)cc1

C7-C8-C9-C10 angle (degrees)	torsional energy (eV)
0	0.106
60	0.000
120	0.083
180	0.103
240	0.000
300	0.085

### CCOC

C1-C2-O3-C4 angle (degrees)	torsional energy (eV)
0	0.270
60	0.066
120	0.115
180	0.000
240	0.115
300	0.066

### FC(F)[C@@H]1C=CCC1

F1-C2-C4-C5 angle (degrees)	torsional energy (eV)
0	0.190
60	0.039
120	0.248
180	0.038
240	0.199
300	0.000

### C=C(CC#N)[C@@H]1CO1

C1-C2-C3-C4 angle (degrees)	torsional energy (eV)
0	0.003
60	0.108
120	0.020
180	0.097
240	0.000
300	0.099